Bond dissociation enthalpies, computed (gas phase, 298.15 K, some bonds left out, from a machine-learned potential, ±0.5 kcal/mol)

**N#CC1CCCO1**

{"bond": "C-C", "radicals_formed": "[C]#N + [CH]1CCCO1", "bond_dissociation_enthalpy_kcal_per_mol": 112.6}
{"bond": "C-H", "radicals_formed": "N#CC1[CH]CCO1 + [H]", "bond_dissociation_enthalpy_kcal_per_mol": 99.2}
{"bond": "C-H", "radicals_formed": "N#CC1C[CH]CO1 + [H]", "bond_dissociation_enthalpy_kcal_per_mol": 98.3}
{"bond": "C-H", "radicals_formed": "N#CC1CC[CH]O1 + [H]", "bond_dissociation_enthalpy_kcal_per_mol": 95.1}
{"bond": "C-H", "radicals_formed": "N#C[C]1CCCO1 + [H]", "bond_dissociation_enthalpy_kcal_per_mol": 84.8}

**COC(=O)c1cnno1**

{"bond": "C-H", "radicals_formed": "COC(=O)c1[c]nno1 + [H]", "bond_dissociation_enthalpy_kcal_per_mol": 122.9}
{"bond": "C-O", "radicals_formed": "C[O] + O=[C]c1cnno1", "bond_dissociation_enthalpy_kcal_per_mol": 102.1}
{"bond": "C-H", "radicals_formed": "[CH2]OC(=O)c1cnno1 + [H]", "bond_dissociation_enthalpy_kcal_per_mol": 100.0}
{"bond": "C-O", "radicals_formed": "[CH3] + [O]C(=O)c1cnno1", "bond_dissociation_enthalpy_kcal_per_mol": 91.2}

**CC#CC=C(O)CCN**

{"bond": "C-C", "radicals_formed": "[C]#CC + [CH]=C(O)CCN", "bond_dissociation_enthalpy_kcal_per_mol": 142.9}
{"bond": "C-O", "radicals_formed": "CC#CC=[C]CCN + [OH]", "bond_dissociation_enthalpy_kcal_per_mol": 115.0}
{"bond": "C-C", "radicals_formed": "[CH3] + [C]#CC=C(O)CCN", "bond_dissociation_enthalpy_kcal_per_mol": 112.5}
{"bond": "C-C", "radicals_formed": "CC#CC=[C]O + [CH2]CN", "bond_dissociation_enthalpy_kcal_per_mol": 108.6}
{"bond": "C-H", "radicals_formed": "CC#C[C]=C(O)CCN + [H]", "bond_dissociation_enthalpy_kcal_per_mol": 104.9}
{"bond": "N-H", "radicals_formed": "CC#CC=C(O)CC[NH] + [H]", "bond_dissociation_enthalpy_kcal_per_mol": 100.8}
{"bond": "C-H", "radicals_formed": "CC#CC=C(O)C[CH]N + [H]", "bond_dissociation_enthalpy_kcal_per_mol": 94.0}
{"bond": "C-N", "radicals_formed": "[CH2]CC(O)=CC#CC + [NH2]", "bond_dissociation_enthalpy_kcal_per_mol": 87.2}
{"bond": "C-H", "radicals_formed": "[CH2]C#CC=C(O)CCN + [H]", "bond_dissociation_enthalpy_kcal_per_mol": 86.1}
{"bond": "C-H", "radicals_formed": "CC#CC=C(O)[CH]CN + [H]", "bond_dissociation_enthalpy_kcal_per_mol": 83.5}
{"bond": "O-H", "radicals_formed": "CC#CC=C([O])CCN + [H]", "bond_dissociation_enthalpy_kcal_per_mol": 80.7}
{"bond": "C-C", "radicals_formed": "[CH2]C(O)=CC#CC + [CH2]N", "bond_dissociation_enthalpy_kcal_per_mol": 67.8}

**C#Cc1cscc1Cl**

{"bond": "C-C", "radicals_formed": "[C]#C + Clc1[c]csc1", "bond_dissociation_enthalpy_kcal_per_mol": 143.2}
{"bond": "C-H", "radicals_formed": "[C]#Cc1cscc1Cl + [H]", "bond_dissociation_enthalpy_kcal_per_mol": 130.5}
{"bond": "C-H", "radicals_formed": "C#Cc1cs[c]c1Cl + [H]", "bond_dissociation_enthalpy_kcal_per_mol": 119.7}
{"bond": "C-H", "radicals_formed": "C#Cc1[c]scc1Cl + [H]", "bond_dissociation_enthalpy_kcal_per_mol": 118.9}
{"bond": "C-Cl", "radicals_formed": "C#Cc1[c]csc1 + [Cl]", "bond_dissociation_enthalpy_kcal_per_mol": 98.3}